Conformers, computed (isolated molecules, atoms numbered as in the SMILES, hydrogens last, from a machine-learned potential, ±0.4 kJ/mol)

C[S@](=O)CSSCC(N)=O:

| conformer | shape | ΔE (kJ/mol) |
| --- | --- | --- |
| 1 | C1-S2-C4-S5 60°; S2-C4-S5-S6 103°; C4-S5-S6-C7 -85°; S5-S6-C7-C8 -61°; S6-C7-C8-N9 108°; hydrogen bond N9-H···O3 1.96 Å | 0.0 |
| 2 | C1-S2-C4-S5 175°; S2-C4-S5-S6 -106°; C4-S5-S6-C7 84°; S5-S6-C7-C8 59°; S6-C7-C8-N9 -109°; hydrogen bond N9-H···O3 1.98 Å | 5.2 |
| 3 | C1-S2-C4-S5 179°; S2-C4-S5-S6 -99°; C4-S5-S6-C7 91°; S5-S6-C7-C8 -139°; S6-C7-C8-N9 96°; hydrogen bond N9-H···O3 1.93 Å | 8.3 |
| 4 | C1-S2-C4-S5 97°; S2-C4-S5-S6 -75°; C4-S5-S6-C7 94°; S5-S6-C7-C8 60°; S6-C7-C8-N9 -100°; hydrogen bond N9-H···O3 1.98 Å | 11.0 |
| 5 | C1-S2-C4-S5 164°; S2-C4-S5-S6 47°; C4-S5-S6-C7 -99°; S5-S6-C7-C8 136°; S6-C7-C8-N9 -109°; hydrogen bond N9-H···O3 2.01 Å | 16.3 |

19
C[S@](=O)CSSCC(N)=O conformer 1, 0.0 kJ/mol
C -1.0465 1.3730 -2.0956
S 0.5148 0.4963 -2.0436
O 0.2220 -0.8345 -1.4446
C 1.3054 1.5161 -0.7630
S 0.4590 1.5402 0.8353
S 1.5596 0.2972 1.9971
C 0.9214 -1.3615 1.6378
C -0.5484 -1.5085 1.9895
N -1.3620 -1.5677 0.9118
O -0.9317 -1.5817 3.1412
H -0.8782 2.3880 -2.4515
H -1.6781 0.8322 -2.7955
H -1.4885 1.3672 -1.1009
H 2.3084 1.1158 -0.6256
H 1.3689 2.5295 -1.1634
H 1.1291 -1.6079 0.5997
H 1.4956 -2.0040 2.3052
H -0.9999 -1.3746 -0.0116
H -2.3508 -1.6152 1.0776

19
C[S@](=O)CSSCC(N)=O conformer 2, 5.2 kJ/mol
C -0.3352 2.5515 1.9286
S -0.9299 1.4261 0.6660
O -0.6922 0.0563 1.2014
C 0.3900 1.7636 -0.5283
S 0.2330 0.6734 -1.9650
S 1.7299 -0.6712 -1.7228
C 1.0590 -1.9314 -0.6038
C -0.1879 -2.6010 -1.1547
N -1.3210 -2.2649 -0.4994
O -0.1418 -3.3820 -2.0855
H -1.0165 2.4705 2.7713
H 0.6663 2.2444 2.2232
H -0.3404 3.5685 1.5403
H 0.2865 2.8010 -0.8502
H 1.3557 1.5980 -0.0506
H 1.8531 -2.6767 -0.5613
H 0.8973 -1.4911 0.3767
H -2.1869 -2.6254 -0.8572
H -1.3191 -1.5097 0.1713

19
C[S@](=O)CSSCC(N)=O conformer 3, 8.3 kJ/mol
C -3.0687 -0.0830 -0.4496
S -1.6287 -1.1428 -0.2981
O -0.8774 -0.6466 0.8862
C -0.7813 -0.5170 -1.7691
S 0.8218 -1.3218 -2.0043
S 2.1546 0.0002 -1.2391
C 2.3283 -0.4737 0.5184
C 2.3642 0.8045 1.3348
N 1.1732 1.1746 1.8526
O 3.3969 1.4335 1.4796
H -3.6030 -0.3240 -1.3669
H -3.6992 -0.2866 0.4120
H -2.7440 0.9557 -0.4420
H -1.4090 -0.7483 -2.6315
H -0.6395 0.5592 -1.6680
H 1.4818 -1.1033 0.7758
H 3.2700 -0.9988 0.6443
H 0.3312 0.6652 1.6291
H 1.1286 2.0528 2.3357

19
C[S@](=O)CSSCC(N)=O conformer 4, 11.0 kJ/mol
C -1.3888 -1.7605 -1.1062
S 0.2650 -2.1173 -0.5035
O 0.3745 -1.5093 0.8489
C 1.1717 -1.0356 -1.6825
S 1.6189 0.5930 -1.0671
S -0.0890 1.6916 -1.0722
C -0.7625 1.5097 0.6084
C 0.1988 2.0125 1.6708
N 0.8962 1.0289 2.2799
O 0.2989 3.1945 1.9392
H -1.4868 -2.1898 -2.1024
H -1.5576 -0.6871 -1.1325
H -2.0769 -2.2516 -0.4227
H 2.1278 -1.5261 -1.8692
H 0.6074 -0.9813 -2.6118
H -1.0521 0.4767 0.7824
H -1.6357 2.1609 0.6041
H 0.8744 0.0889 1.9120
H 1.6159 1.3019 2.9244

C[S@](=O)CSSC[C@H]1CO1:

| conformer | shape | ΔE (kJ/mol) |
| --- | --- | --- |
| 1 | C1-S2-C4-S5 -67°; S2-C4-S5-S6 -78°; C4-S5-S6-C7 87°; S5-S6-C7-C8 54°; S6-C7-C8-C9 -160° | 0.0 |
| 2 | C1-S2-C4-S5 -70°; S2-C4-S5-S6 -81°; C4-S5-S6-C7 90°; S5-S6-C7-C8 69°; S6-C7-C8-C9 94° | 5.2 |
| 3 | C1-S2-C4-S5 -72°; S2-C4-S5-S6 100°; C4-S5-S6-C7 90°; S5-S6-C7-C8 -72°; S6-C7-C8-C9 97° | 5.8 |
| 4 | C1-S2-C4-S5 -70°; S2-C4-S5-S6 -75°; C4-S5-S6-C7 91°; S5-S6-C7-C8 164°; S6-C7-C8-C9 89° | 8.1 |

C[S@](=O)CSSC[C@@H]1CO1:

| conformer | shape | ΔE (kJ/mol) |
| --- | --- | --- |
| 1 | C1-S2-C4-S5 48°; S2-C4-S5-S6 88°; C4-S5-S6-C7 -87°; S5-S6-C7-C8 -63°; S6-C7-C8-C9 153° | 0.0 |
| 2 | C1-S2-C4-S5 177°; S2-C4-S5-S6 -101°; C4-S5-S6-C7 89°; S5-S6-C7-C8 61°; S6-C7-C8-C9 -103° | 3.8 |
| 3 | C1-S2-C4-S5 167°; S2-C4-S5-S6 -113°; C4-S5-S6-C7 72°; S5-S6-C7-C8 -114°; S6-C7-C8-C9 134° | 6.7 |
| 4 | C1-S2-C4-S5 57°; S2-C4-S5-S6 90°; C4-S5-S6-C7 -94°; S5-S6-C7-C8 155°; S6-C7-C8-C9 -96° | 7.8 |
| 5 | C1-S2-C4-S5 178°; S2-C4-S5-S6 -100°; C4-S5-S6-C7 87°; S5-S6-C7-C8 64°; S6-C7-C8-C9 144° | 8.1 |

C[S@](=O)CSSCCF:

| conformer | shape | ΔE (kJ/mol) |
| --- | --- | --- |
| 1 | C1-S2-C4-S5 61°; S2-C4-S5-S6 98°; C4-S5-S6-C7 -85°; S5-S6-C7-C8 -58°; S6-C7-C8-F9 -65° | 0.0 |
| 2 | C1-S2-C4-S5 177°; S2-C4-S5-S6 -101°; C4-S5-S6-C7 85°; S5-S6-C7-C8 57°; S6-C7-C8-F9 63° | 4.7 |
| 3 | C1-S2-C4-S5 179°; S2-C4-S5-S6 -97°; C4-S5-S6-C7 91°; S5-S6-C7-C8 69°; S6-C7-C8-F9 178° | 6.6 |
| 4 | C1-S2-C4-S5 -70°; S2-C4-S5-S6 -80°; C4-S5-S6-C7 91°; S5-S6-C7-C8 69°; S6-C7-C8-F9 -179° | 7.4 |
| 5 | C1-S2-C4-S5 176°; S2-C4-S5-S6 -94°; C4-S5-S6-C7 90°; S5-S6-C7-C8 -124°; S6-C7-C8-F9 -63° | 7.7 |

18
C[S@](=O)CSSCCF conformer 1, 0.0 kJ/mol
C 1.5579 0.5460 -2.1736
S 1.0000 1.6720 -0.8952
O 1.3239 1.0234 0.3990
C -0.7854 1.4693 -1.1835
S -1.4245 -0.2053 -0.9468
S -2.2151 -0.1812 0.9200
C -0.8080 -0.5191 2.0163
C -0.1043 -1.8196 1.7430
F -0.9462 -2.8923 1.9937
H 2.6411 0.5084 -2.0955
H 1.2655 0.9296 -3.1498
H 1.1309 -0.4373 -1.9859
H -0.9849 1.7913 -2.2071
H -1.2874 2.1379 -0.4862
H -0.0943 0.2974 1.9357
H -1.2520 -0.5293 3.0133
H 0.2203 -1.8763 0.7054
H 0.7623 -1.9150 2.3972

18
C[S@](=O)CSSCCF conformer 2, 4.7 kJ/mol
C -0.1420 -1.5770 2.7867
S 0.4860 -0.2606 1.7380
O -0.7015 0.4636 1.2229
C 1.0603 -1.3562 0.4120
S 1.7205 -0.3995 -0.9739
S 0.2263 -0.4112 -2.3441
C -0.8624 0.9579 -1.8557
C -0.1820 2.2968 -1.7772
F 0.2924 2.6774 -3.0227
H -0.9017 -2.1295 2.2373
H 0.6774 -2.2257 3.0919
H -0.5832 -1.1003 3.6580
H 0.2253 -1.9668 0.0678
H 1.8592 -1.9800 0.8166
H -1.3119 0.7261 -0.8925
H -1.6294 0.9654 -2.6320
H -0.8932 3.0529 -1.4457
H 0.6599 2.2668 -1.0874

18
C[S@](=O)CSSCCF conformer 3, 6.6 kJ/mol
C -2.1662 -1.5043 2.0343
S -0.9978 -0.2217 1.5670
O -1.5082 0.3667 0.3068
C 0.3356 -1.3634 1.1159
S 1.7976 -0.4729 0.5346
S 1.6275 -0.5222 -1.4896
C 0.7030 0.9760 -1.9112
C 1.5309 2.2122 -1.6585
F 0.8035 3.3312 -2.0390
H -3.0904 -0.9997 2.3037
H -1.7815 -2.0581 2.8890
H -2.3319 -2.1564 1.1789
H -0.0219 -2.0307 0.3315
H 0.6171 -1.9249 2.0084
H 0.4946 0.8681 -2.9769
H -0.2318 0.9921 -1.3560
H 1.7677 2.3113 -0.5998
H 2.4523 2.1969 -2.2390

18
C[S@](=O)CSSCCF conformer 4, 7.4 kJ/mol
C -2.2573 0.8825 0.6126
S -1.5152 0.6875 -1.0105
O -2.5702 1.0062 -1.9981
C -1.4114 -1.1255 -0.9732
S -0.1933 -1.7668 0.1915
S 1.5622 -1.5441 -0.8132
C 2.1399 0.0987 -0.3125
C 2.5605 0.1102 1.1372
F 2.9724 1.3901 1.4786
H -2.4094 1.9486 0.7579
H -1.5896 0.4899 1.3768
H -3.2151 0.3644 0.6116
H -1.1618 -1.4328 -1.9866
H -2.3922 -1.5182 -0.6982
H 1.3662 0.8373 -0.5099
H 2.9936 0.3022 -0.9604
H 1.7290 -0.1588 1.7872
H 3.3917 -0.5715 1.3089

C[S@](=O)CSSCN:

| conformer | shape | ΔE (kJ/mol) |
| --- | --- | --- |
| 1 | C1-S2-C4-S5 56°; S2-C4-S5-S6 111°; C4-S5-S6-C7 -94°; S5-S6-C7-N8 80°; S6-C7-N8-H16 -66°; hydrogen bond N8-H···O3 1.96 Å | 0.0 |
| 2 | C1-S2-C4-S5 172°; S2-C4-S5-S6 -103°; C4-S5-S6-C7 83°; S5-S6-C7-N8 44°; S6-C7-N8-H16 -74° | 3.2 |
| 3 | C1-S2-C4-S5 -71°; S2-C4-S5-S6 -75°; C4-S5-S6-C7 -88°; S5-S6-C7-N8 -60°; S6-C7-N8-H16 -57° | 9.1 |
| 4 | C1-S2-C4-S5 178°; S2-C4-S5-S6 -122°; C4-S5-S6-C7 83°; S5-S6-C7-N8 -79°; S6-C7-N8-H16 -153°; hydrogen bond N8-H···O3 1.99 Å | 13.8 |
| 5 | C1-S2-C4-S5 -72°; S2-C4-S5-S6 -74°; C4-S5-S6-C7 -90°; S5-S6-C7-N8 -178°; S6-C7-N8-H16 61° | 14.2 |

17
C[S@](=O)CSSCN conformer 1, 0.0 kJ/mol
C -0.4797 0.6934 -2.6469
S -0.6475 1.5151 -1.0630
O 0.7095 1.5291 -0.4638
C -1.6266 0.2246 -0.2382
S -0.8995 -1.4325 -0.1914
S -0.4315 -1.7440 1.7583
C 1.3447 -1.2194 1.8939
N 1.6358 0.1670 2.0048
H -1.4647 0.5304 -3.0816
H 0.1029 1.3600 -3.2770
H 0.0514 -0.2443 -2.4956
H -1.7830 0.5660 0.7834
H -2.5842 0.1916 -0.7609
H 1.6693 -1.7583 2.7850
H 1.8428 -1.6433 1.0257
H 1.3805 0.6776 1.1658
H 1.1800 0.5870 2.8016

17
C[S@](=O)CSSCN conformer 2, 3.2 kJ/mol
C -0.5544 -2.7295 -0.8254
S 0.6455 -1.4079 -0.6317
O 0.5865 -0.9948 0.7923
C -0.2902 -0.1738 -1.5766
S 0.5000 1.4456 -1.4207
S -0.6701 2.4433 -0.1053
C -0.0764 1.8943 1.5762
N 1.3261 1.8298 1.7869
H -0.6717 -2.9640 -1.8822
H -1.4964 -2.4090 -0.3844
H -0.1648 -3.5930 -0.2930
H -1.3069 -0.1150 -1.1879
H -0.2878 -0.4778 -2.6244
H -0.5095 0.9181 1.7662
H -0.5435 2.6430 2.2170
H 1.7119 1.0243 1.3127
H 1.8016 2.6663 1.4803

17
C[S@](=O)CSSCN conformer 3, 9.1 kJ/mol
C -2.7997 1.3867 -0.7721
S -1.5120 0.5570 -1.7098
O -2.1992 -0.3721 -2.6366
C -0.9111 -0.4794 -0.3433
S -0.0217 0.4551 0.9167
S 1.7597 0.8377 0.0135
C 2.7188 -0.6700 0.4822
N 2.8981 -0.9200 1.8784
H -2.3566 1.9344 0.0571
H -3.5088 0.6356 -0.4276
H -3.2879 2.0745 -1.4573
H -0.2691 -1.2303 -0.7993
H -1.7688 -0.9659 0.1247
H 3.6806 -0.5116 -0.0048
H 2.2333 -1.5241 0.0155
H 3.3396 -0.1333 2.3352
H 2.0050 -1.0742 2.3277

17
C[S@](=O)CSSCN conformer 4, 13.8 kJ/mol
C -0.4334 2.7211 -0.7732
S -1.0907 1.5085 0.3772
O 0.0216 1.1640 1.2980
C -1.2195 0.1757 -0.8469
S -1.8378 -1.3312 -0.0478
S -0.3867 -2.6981 -0.4208
C 0.8361 -2.3764 0.8917
N 1.6641 -1.2288 0.6098
H -1.1690 2.9244 -1.5495
H 0.4928 2.3352 -1.1949
H -0.2386 3.6233 -0.1993
H -1.9112 0.5075 -1.6220
H -0.2290 -0.0200 -1.2576
H 0.2741 -2.3240 1.8263
H 1.4427 -3.2826 0.8971
H 2.5598 -1.3221 1.0669
H 1.2248 -0.3766 0.9448

C[S@](=O)CSSCc1ccc(C#N)cc1:

| conformer | shape | ΔE (kJ/mol) |
| --- | --- | --- |
| 1 | C1-S2-C4-S5 178°; S2-C4-S5-S6 -99°; C4-S5-S6-C7 88°; S5-S6-C7-C8 56°; S6-C7-C8-C9 -110° | 0.0 |
| 2 | C1-S2-C4-S5 57°; S2-C4-S5-S6 89°; C4-S5-S6-C7 -94°; S5-S6-C7-C8 158°; S6-C7-C8-C9 -90° | 0.7 |
| 3 | C1-S2-C4-S5 -179°; S2-C4-S5-S6 -89°; C4-S5-S6-C7 93°; S5-S6-C7-C8 -162°; S6-C7-C8-C9 -92° | 4.5 |
| 4 | C1-S2-C4-S5 -75°; S2-C4-S5-S6 -69°; C4-S5-S6-C7 -91°; S5-S6-C7-C8 60°; S6-C7-C8-C9 -105° | 7.0 |
| 5 | C1-S2-C4-S5 58°; S2-C4-S5-S6 154°; C4-S5-S6-C7 -91°; S5-S6-C7-C8 68°; S6-C7-C8-C9 79° | 8.2 |